Vibrations (computed, isolated molecules, harmonic)

**CC[C@@H]1C[C@H](CC)C(=O)O1, C8H14O2**

Vibrational wavenumbers, cm⁻¹: 75, 82, 93, 123, 173, 217, 237, 246, 322, 369, 389, 453, 540, 583, 650, 720, 781, 799, 829, 885, 942, 971, 980, 996, 1044, 1060, 1094, 1098, 1159, 1168, 1189, 1209, 1224, 1267, 1293, 1309, 1324, 1339, 1356, 1387, 1398, 1419, 1420, 1423, 1494, 1499, 1502, 1509, 1511, 1515, 1517, 1843, 3016, 3020, 3034, 3036, 3040, 3042, 3050, 3089, 3092, 3111, 3115, 3120, 3125, 3128
Zero-point energy: 5.768 eV
Entropy at 298.15 K (vibrations below 60 cm^-1 counted as 60): 423.5 J/(mol K)
Rotational constants (GHz): 1.916, 0.898, 0.644

**C[C@@H](OC(=O)c1ccno1)P(C)C, C8H12NO3P**

Vibrational wavenumbers, cm⁻¹: 29, 43, 56, 70, 110, 173, 188, 195, 212, 226, 233, 254, 265, 308, 366, 432, 445, 518, 616, 640, 661, 710, 732, 776, 828, 839, 843, 869, 879, 915, 917, 931, 942, 971, 1003, 1021, 1039, 1085, 1145, 1176, 1242, 1304, 1317, 1321, 1333, 1362, 1369, 1415, 1463, 1471, 1481, 1484, 1494, 1503, 1509, 1636, 1777, 3030, 3036, 3047, 3094, 3117, 3124, 3129, 3131, 3133, 3135, 3258, 3295
Zero-point energy: 5.311 eV
Entropy at 298.15 K (vibrations below 60 cm^-1 counted as 60): 498.7 J/(mol K)
Rotational constants (GHz): 1.321, 0.396, 0.385